Deprotonation enthalpies of CC(=O)CCC(Cl)=C=O (calculated, isolated molecules, 298.15 K, ±2 kJ/mol)

| ion formed | atom | deprotonation enthalpy (kJ/mol) |
| --- | --- | --- |
| [CH2-]C(=O)CCC(Cl)=C=O | C | 1511.6 |